Bond dissociation enthalpy by substituent, calculated (gas phase, 298.15 K, from a machine-learned potential, ±2 kJ/mol)

{"substituent": "hydroxy", "molecule": "CC(=O)NCC(N)CO", "product": "CC(=O)NC[CH]CO + [NH2]", "bond_dissociation_enthalpy_kj_per_mol": 366}
{"substituent": "acetoxy", "molecule": "CC(=O)NCC(N)COC(C)=O", "product": "CC(=O)NC[CH]COC(C)=O + [NH2]", "bond_dissociation_enthalpy_kj_per_mol": 366}
{"substituent": "cyano", "molecule": "CC(=O)NCC(N)CC#N", "product": "CC(=O)NC[CH]CC#N + [NH2]", "bond_dissociation_enthalpy_kj_per_mol": 369}
{"substituent": "H", "molecule": "CC(=O)NCC(C)N", "product": "C[CH]CNC(C)=O + [NH2]", "bond_dissociation_enthalpy_kj_per_mol": 369}
{"substituent": "hydroxymethyl", "molecule": "CC(=O)NCC(N)CCO", "product": "CC(=O)NC[CH]CCO + [NH2]", "bond_dissociation_enthalpy_kj_per_mol": 362}
{"substituent": "mercapto", "molecule": "CC(=O)NCC(N)CS", "product": "CC(=O)NC[CH]CS + [NH2]", "bond_dissociation_enthalpy_kj_per_mol": 362}
{"substituent": "methoxy", "molecule": "COCC(N)CNC(C)=O", "product": "COC[CH]CNC(C)=O + [NH2]", "bond_dissociation_enthalpy_kj_per_mol": 373}
{"substituent": "fluoro", "molecule": "CC(=O)NCC(N)CF", "product": "CC(=O)NC[CH]CF + [NH2]", "bond_dissociation_enthalpy_kj_per_mol": 373}
{"substituent": "tert-butyl", "molecule": "CC(=O)NCC(N)CC(C)(C)C", "product": "CC(=O)NC[CH]CC(C)(C)C + [NH2]", "bond_dissociation_enthalpy_kj_per_mol": 355}
{"substituent": "methoxycarbonyl", "molecule": "COC(=O)CC(N)CNC(C)=O", "product": "COC(=O)C[CH]CNC(C)=O + [NH2]", "bond_dissociation_enthalpy_kj_per_mol": 369}
{"substituent": "bromo", "molecule": "CC(=O)NCC(N)CBr", "product": "CC(=O)NC[CH]CBr + [NH2]", "bond_dissociation_enthalpy_kj_per_mol": 353}
{"substituent": "nitro", "molecule": "CC(=O)NCC(N)C[N+](=O)[O-]", "product": "CC(=O)NC[CH]C[N+](=O)[O-] + [NH2]", "bond_dissociation_enthalpy_kj_per_mol": 367}
{"substituent": "cyclopropyl", "molecule": "CC(=O)NCC(N)CC1CC1", "product": "CC(=O)NC[CH]CC1CC1 + [NH2]", "bond_dissociation_enthalpy_kj_per_mol": 369}
{"substituent": "formyl", "molecule": "CC(=O)NCC(N)CC=O", "product": "CC(=O)NC[CH]CC=O + [NH2]", "bond_dissociation_enthalpy_kj_per_mol": 367}
{"substituent": "isopropyl", "molecule": "CC(=O)NCC(N)CC(C)C", "product": "CC(=O)NC[CH]CC(C)C + [NH2]", "bond_dissociation_enthalpy_kj_per_mol": 367}
{"substituent": "benzyl", "molecule": "CC(=O)NCC(N)CCc1ccccc1", "product": "CC(=O)NC[CH]CCc1ccccc1 + [NH2]", "bond_dissociation_enthalpy_kj_per_mol": 356}
{"substituent": "methylsulfonyl", "molecule": "CC(=O)NCC(N)CS(C)(=O)=O", "product": "CC(=O)NC[CH]CS(C)(=O)=O + [NH2]", "bond_dissociation_enthalpy_kj_per_mol": 358}
{"substituent": "aminomethyl", "molecule": "CC(=O)NCC(N)CCN", "product": "CC(=O)NC[CH]CCN + [NH2]", "bond_dissociation_enthalpy_kj_per_mol": 361}
{"substituent": "acetamido", "molecule": "CC(=O)NCC(N)CNC(C)=O", "product": "CC(=O)NC[CH]CNC(C)=O + [NH2]", "bond_dissociation_enthalpy_kj_per_mol": 360}
{"substituent": "carbamoyl", "molecule": "CC(=O)NCC(N)CC(N)=O", "product": "CC(=O)NC[CH]CC(N)=O + [NH2]", "bond_dissociation_enthalpy_kj_per_mol": 363}